**Calculated geometry and vibrations of COCC(=O)CSC, C5H10O2S (isolated molecules, Å, at the energy minimum)**

18
COCC(=O)CSC C5H10O2S
C -1.4630 2.4670 -0.9199
O -0.5802 1.3743 -1.0528
C 0.2984 1.2872 0.0387
C 1.1178 0.0139 -0.0425
O 2.1393 -0.0884 0.6021
C 0.5611 -1.1280 -0.8454
S -0.7513 -1.8916 0.1435
C 0.2615 -2.6427 1.4301
H -2.0731 2.3652 -0.0183
H -2.1072 2.4692 -1.7937
H -0.9152 3.4122 -0.8722
H -0.2549 1.2630 0.9856
H 0.9905 2.1338 0.0716
H 1.3442 -1.8519 -1.0579
H 0.0864 -0.7787 -1.7576
H 0.8728 -1.8976 1.9339
H 0.8991 -3.4174 1.0109
H -0.4262 -3.0893 2.1440

Vibrational wavenumbers, cm⁻¹: 40, 70, 84, 111, 152, 165, 212, 242, 280, 372, 482, 510, 574, 711, 753, 819, 894, 985, 999, 1020, 1031, 1135, 1173, 1188, 1233, 1240, 1257, 1297, 1364, 1396, 1449, 1474, 1474, 1492, 1495, 1501, 1517, 1763, 2994, 3004, 3047, 3048, 3064, 3085, 3138, 3147, 3150, 3164
Zero-point energy: 388 kJ/mol
Entropy at 298.15 K (vibrations below 60 cm^-1 counted as 60): 420.9 J/(mol K)
Rotational constants (GHz): 2.587, 1.073, 0.861